## Enthalpies of homolysis (computed, gas phase, 298.15 K, from a machine-learned potential, ±0.5 kcal/mol)

### CSCCC(C)S

| bond | radicals formed | enthalpy of homolysis (kcal/mol) |
| --- | --- | --- |
| C-S | [CH3] (methyl radical) + CC(S)CC[S] | 73.0 |
| C-S | C[S] + [CH2]CC(C)S | 73.2 |
| C-S | C[CH]CCSC + [SH] (sulfanyl radical) | 74.5 |
| C-C | [CH2]SC + [CH2]C(C)S | 81.1 |
| C-C | [CH2]CSC + C[CH]S | 82.8 |
| C-C | CSCC[CH]S + [CH3] (methyl radical) | 84.5 |
| S-H | CSCCC(C)[S] + [H] (hydrogen atom) | 84.7 |
| C-H | CS[CH]CC(C)S + [H] (hydrogen atom) | 92.3 |
| C-H | [CH2]SCCC(C)S + [H] (hydrogen atom) | 93.0 |
| C-H | CSCC[C](C)S + [H] (hydrogen atom) | 93.2 |
| C-H | CSC[CH]C(C)S + [H] (hydrogen atom) | 95.9 |
| C-H | [CH2]C(S)CCSC + [H] (hydrogen atom) | 100.5 |

### COC1CC(Cl)C(=O)O1

| bond | radicals formed | enthalpy of homolysis (kcal/mol) |
| --- | --- | --- |
| C-Cl | COC1C[CH]C(=O)O1 + [Cl] (chlorine atom) | 75.4 |
| C-O | [CH3] (methyl radical) + [O]C1CC(Cl)C(=O)O1 | 85.9 |
| C-H | COC1C[C](Cl)C(=O)O1 + [H] (hydrogen atom) | 90.5 |
| C-O | C[O] (methoxy radical) + O=C1O[CH]CC1Cl | 92.8 |
| C-H | CO[C]1CC(Cl)C(=O)O1 + [H] (hydrogen atom) | 98.6 |
| C-H | [CH2]OC1CC(Cl)C(=O)O1 + [H] (hydrogen atom) | 98.8 |
| C-H | COC1[CH]C(Cl)C(=O)O1 + [H] (hydrogen atom) | 101.0 |

### N#Cc1ccc(Cl)cc1

| bond | radicals formed | enthalpy of homolysis (kcal/mol) |
| --- | --- | --- |
| C-Cl | N#Cc1cc[c]cc1 + [Cl] (chlorine atom) | 96.6 |
| C-H | N#Cc1[c]cc(Cl)cc1 + [H] (hydrogen atom) | 114.8 |
| C-H | N#Cc1c[c]c(Cl)cc1 + [H] (hydrogen atom) | 115.2 |
| C-C | [C]#N + Clc1cc[c]cc1 | 133.6 |

### CC(=O)OC1CCC(C#N)CC1S(C)(=O)=O

| bond | radicals formed | enthalpy of homolysis (kcal/mol) |
| --- | --- | --- |
| C-S | CC(=O)OC1[CH]CC(C#N)CC1 + C[S](=O)=O | 72.2 |
| C-S | CC(=O)OC1CCC(C#N)CC1[S](=O)=O + [CH3] (methyl radical) | 73.3 |
| C-O | CC([O])=O + CS(=O)(=O)C1[CH]CCC(C#N)C1 | 90.2 |
| C-H | CC(=O)OC1CC[C](C#N)CC1S(C)(=O)=O + [H] (hydrogen atom) | 91.6 |
| C-C | [CH3] (methyl radical) + CS(=O)(=O)C1CC(C#N)CCC1O[C]=O | 95.8 |
| C-H | CC(=O)O[C]1CCC(C#N)CC1S(C)(=O)=O + [H] (hydrogen atom) | 98.5 |
| C-H | [CH2]C(=O)OC1CCC(C#N)CC1S(C)(=O)=O + [H] (hydrogen atom) | 99.5 |
| C-H | CC(=O)OC1CCC(C#N)C[C]1S(C)(=O)=O + [H] (hydrogen atom) | 100.0 |
| C-H | CC(=O)OC1[CH]CC(C#N)CC1S(C)(=O)=O + [H] (hydrogen atom) | 101.3 |
| C-H | CC(=O)OC1C[CH]C(C#N)CC1S(C)(=O)=O + [H] (hydrogen atom) | 101.4 |
| C-O | C[C]=O (acetyl radical) + CS(=O)(=O)C1CC(C#N)CCC1[O] | 101.4 |
| C-H | CC(=O)OC1CCC(C#N)[CH]C1S(C)(=O)=O + [H] (hydrogen atom) | 101.7 |
| C-H | [CH2]S(=O)(=O)C1CC(C#N)CCC1OC(C)=O + [H] (hydrogen atom) | 104.6 |
| C-C | CC(=O)OC1CC[CH]CC1S(C)(=O)=O + [C]#N | 119.6 |